Relaxed molecules, calculated positions (Å). Atoms in the order of the SMILES, hydrogens last

C=C[C@H](CC(C)=O)O/C=C/c1ccccc1

Bonds of each atom but hydrogen, with their lengths:
C1: C2 1.330, H17 1.080, H18 1.082
C2: C1 1.330, C3 1.503, H19 1.085
C3: C2 1.503, C4 1.520, O8 1.428, H20 1.092
C4: C3 1.520, C5 1.514, H21 1.091, H22 1.094
C5: C4 1.514, C6 1.503, O7 1.212
C6: C5 1.503, H23 1.086, H24 1.091, H25 1.091
O7: C5 1.212
O8: C3 1.428, C9 1.356
C9: O8 1.356, C10 1.339, H26 1.081
C10: C9 1.339, C11 1.467, H27 1.081
C11: C10 1.467, C12 1.398, C16 1.400
C12: C11 1.398, C13 1.389, H28 1.083
C13: C12 1.389, C14 1.390, H29 1.081
C14: C13 1.390, C15 1.392, H30 1.081
C15: C14 1.392, C16 1.388, H31 1.082
C16: C11 1.400, C15 1.388, H32 1.082

32
C=C[C@H](CC(C)=O)O/C=C/c1ccccc1
C 1.621 -1.785 -1.412
C 1.680 -0.483 -1.147
C 0.573 0.488 -1.446
C 0.815 1.203 -2.765
C 0.529 0.334 -3.971
C 1.146 0.778 -5.268
O -0.169 -0.654 -3.896
O 0.521 1.522 -0.463
C 0.012 1.200 0.752
C -0.428 0.007 1.173
C -0.980 -0.206 2.515
C -0.900 -1.478 3.090
C -1.390 -1.721 4.367
C -1.975 -0.693 5.098
C -2.075 0.575 4.533
C -1.592 0.814 3.254
H 2.465 -2.432 -1.224
H 0.730 -2.229 -1.835
H 2.579 -0.039 -0.732
H -0.388 -0.028 -1.489
H 1.835 1.588 -2.815
H 0.150 2.070 -2.826
H 0.706 0.232 -6.097
H 2.219 0.583 -5.231
H 1.018 1.852 -5.408
H 0.003 2.071 1.392
H -0.336 -0.866 0.542
H -0.439 -2.281 2.528
H -1.314 -2.712 4.792
H -2.359 -0.879 6.091
H -2.546 1.377 5.085
H -1.714 1.795 2.814

COc1ccc(/C=C\[C@H]2C[C@@H]2C(F)F)cc1

Bonds of each atom but hydrogen, with their lengths:
C1: O2 1.414, H17 1.085, H18 1.091, H19 1.091
O2: C1 1.414, C3 1.359
C3: O2 1.359, C4 1.391, C16 1.396
C4: C3 1.391, C5 1.395, H20 1.079
C5: C4 1.395, C6 1.394, H21 1.081
C6: C5 1.394, C7 1.469, C15 1.403
C7: C6 1.469, C8 1.341, H22 1.085
C8: C7 1.341, C9 1.474, H23 1.085
C9: C8 1.474, C10 1.506, C11 1.510, H24 1.081
C10: C9 1.506, C11 1.499, H25 1.079, H26 1.079
C11: C9 1.510, C10 1.499, C12 1.489, H27 1.081
C12: C11 1.489, F13 1.366, F14 1.360, H28 1.091
F13: C12 1.366
F14: C12 1.360
C15: C6 1.403, C16 1.382, H29 1.082
C16: C3 1.396, C15 1.382, H30 1.081

30
COc1ccc(/C=C\[C@H]2C[C@@H]2C(F)F)cc1
C 3.228 -2.254 2.662
O 3.661 -1.723 1.425
C 2.699 -1.255 0.587
C 1.337 -1.260 0.870
C 0.436 -0.751 -0.065
C 0.868 -0.229 -1.283
C -0.056 0.303 -2.293
C -1.175 1.010 -2.076
C -1.678 1.468 -0.768
C -2.729 2.546 -0.721
C -3.097 1.136 -0.371
C -3.383 0.772 1.044
F -3.054 -0.535 1.267
F -2.630 1.514 1.900
C 2.244 -0.260 -1.556
C 3.149 -0.756 -0.637
H 4.126 -2.567 3.184
H 2.574 -3.114 2.514
H 2.707 -1.500 3.254
H 0.959 -1.660 1.798
H -0.620 -0.793 0.160
H 0.219 0.113 -3.325
H -1.762 1.307 -2.939
H -0.965 1.477 0.044
H -2.666 3.260 0.086
H -3.092 2.931 -1.661
H -3.686 0.577 -1.084
H -4.428 0.896 1.330
H 2.603 0.120 -2.503
H 4.210 -0.771 -0.845

NC(=O)CN(C=O)Cc1ccccc1

Bonds of each atom but hydrogen, with their lengths:
N1: C2 1.354, H15 1.004, H16 1.008
C2: N1 1.354, O3 1.218, C4 1.524
O3: C2 1.218
C4: C2 1.524, N5 1.454, H17 1.086, H18 1.088
N5: C4 1.454, C6 1.350, C8 1.456
C6: N5 1.350, O7 1.221, H19 1.098
O7: C6 1.221
C8: N5 1.456, C9 1.505, H20 1.091, H21 1.092
C9: C8 1.505, C10 1.395, C14 1.391
C10: C9 1.395, C11 1.389, H22 1.083
C11: C10 1.389, C12 1.392, H23 1.080
C12: C11 1.392, C13 1.389, H24 1.080
C13: C12 1.389, C14 1.392, H25 1.081
C14: C9 1.391, C13 1.392, H26 1.083

26
NC(=O)CN(C=O)Cc1ccccc1
N 0.602 -3.429 -1.670
C 1.121 -2.398 -0.963
O 1.978 -2.517 -0.106
C 0.508 -1.046 -1.306
N -0.786 -0.906 -0.658
C -1.883 -1.384 -1.283
O -1.876 -1.926 -2.377
C -0.812 -0.509 0.743
C -0.257 0.873 0.959
C -0.961 1.993 0.517
C -0.444 3.268 0.705
C 0.788 3.434 1.332
C 1.497 2.323 1.770
C 0.975 1.046 1.582
H 0.867 -4.361 -1.406
H -0.214 -3.275 -2.242
H 1.170 -0.266 -0.941
H 0.361 -0.946 -2.379
H -2.805 -1.231 -0.706
H -1.851 -0.560 1.072
H -0.239 -1.230 1.330
H -1.917 1.864 0.024
H -0.998 4.130 0.363
H 1.190 4.426 1.479
H 2.456 2.446 2.253
H 1.531 0.177 1.910

C=C[C@H](N)C(=O)NCCC(C)=O

Bonds of each atom but hydrogen, with their lengths:
C1: C2 1.331, H13 1.080, H14 1.080
C2: C1 1.331, C3 1.503, H15 1.083
C3: C2 1.503, N4 1.456, C5 1.529, H16 1.094
N4: C3 1.456, H17 1.012, H18 1.014
C5: C3 1.529, O6 1.220, N7 1.355
O6: C5 1.220
N7: C5 1.355, C8 1.442, H19 1.010
C8: N7 1.442, C9 1.539, H20 1.088, H21 1.089
C9: C8 1.539, C10 1.514, H22 1.090, H23 1.090
C10: C9 1.514, C11 1.501, O12 1.217
C11: C10 1.501, H24 1.086, H25 1.090, H26 1.091
O12: C10 1.217

26
C=C[C@H](N)C(=O)NCCC(C)=O
C -2.751 2.582 1.096
C -1.426 2.461 1.106
C -0.617 1.762 0.049
N -1.431 1.344 -1.083
C 0.061 0.545 0.680
O 1.137 0.634 1.248
N -0.640 -0.609 0.564
C 0.015 -1.876 0.778
C 0.622 -2.427 -0.524
C 1.516 -1.392 -1.174
C 2.943 -1.316 -0.714
O 1.058 -0.622 -1.997
H -3.262 3.098 1.896
H -3.355 2.164 0.304
H -0.845 2.868 1.924
H 0.216 2.416 -0.227
H -1.927 2.140 -1.464
H -0.828 0.979 -1.812
H -1.429 -0.555 -0.064
H 0.788 -1.714 1.526
H -0.699 -2.596 1.174
H -0.178 -2.663 -1.225
H 1.178 -3.337 -0.297
H 3.481 -0.575 -1.297
H 3.424 -2.290 -0.801
H 2.951 -1.024 0.337

CN(C)C(=N)Cc1ccc(Cl)cc1

Bonds of each atom but hydrogen, with their lengths:
C1: N2 1.447, H14 1.096, H15 1.087, H16 1.088
N2: C1 1.447, C3 1.450, C4 1.372
C3: N2 1.450, H17 1.088, H18 1.084, H19 1.095
C4: N2 1.372, N5 1.286, C6 1.514
N5: C4 1.286, H20 1.013
C6: C4 1.514, C7 1.512, H21 1.090, H22 1.090
C7: C6 1.512, C8 1.394, C13 1.393
C8: C7 1.394, C9 1.389, H23 1.082
C9: C8 1.389, C10 1.389, H24 1.080
C10: C9 1.389, Cl11 1.732, C12 1.387
Cl11: C10 1.732
C12: C10 1.387, C13 1.390, H25 1.079
C13: C7 1.393, C12 1.390, H26 1.083

26
CN(C)C(=N)Cc1ccc(Cl)cc1
C -2.140 0.548 0.333
N -1.126 1.518 -0.022
C -1.429 2.893 0.324
C -0.307 1.320 -1.105
N 0.248 2.332 -1.671
C -0.055 -0.116 -1.515
C 0.651 -0.933 -0.457
C 1.604 -0.350 0.377
C 2.279 -1.106 1.327
C 1.994 -2.460 1.443
Cl 2.830 -3.407 2.628
C 1.049 -3.065 0.628
C 0.383 -2.293 -0.317
H -3.015 0.596 -0.326
H -1.737 -0.461 0.314
H -2.470 0.749 1.350
H -1.877 2.909 1.315
H -0.516 3.477 0.320
H -2.121 3.350 -0.391
H 0.879 2.013 -2.397
H 0.557 -0.087 -2.417
H -0.990 -0.605 -1.788
H 1.814 0.708 0.289
H 3.015 -0.654 1.975
H 0.839 -4.118 0.737
H -0.358 -2.761 -0.954

C/N=C(\CP(C)C)Oc1ccccc1

Bonds of each atom but hydrogen, with their lengths:
C1: N2 1.446, H15 1.089, H16 1.091, H17 1.092
N2: C1 1.446, C3 1.261
C3: N2 1.261, C4 1.494, O8 1.373
C4: C3 1.494, P5 1.863, H18 1.089, H19 1.088
P5: C4 1.863, C6 1.834, C7 1.835
C6: P5 1.834, H20 1.088, H21 1.091, H22 1.089
C7: P5 1.835, H23 1.090, H24 1.089, H25 1.092
O8: C3 1.373, C9 1.388
C9: O8 1.388, C10 1.383, C14 1.388
C10: C9 1.383, C11 1.392, H26 1.081
C11: C10 1.392, C12 1.389, H27 1.081
C12: C11 1.389, C13 1.392, H28 1.081
C13: C12 1.392, C14 1.388, H29 1.080
C14: C9 1.388, C13 1.388, H30 1.081

30
C/N=C(\CP(C)C)Oc1ccccc1
C -0.185 2.817 -0.575
N 0.352 1.491 -0.367
C -0.095 0.500 -1.006
C -1.194 0.396 -2.013
P -2.874 -0.074 -1.360
C -2.512 -1.662 -0.517
C -2.997 1.016 0.111
O 0.442 -0.746 -0.794
C 1.449 -0.861 0.154
C 2.741 -1.083 -0.288
C 3.754 -1.285 0.645
C 3.468 -1.260 2.004
C 2.163 -1.035 2.432
C 1.146 -0.836 1.508
H 0.643 3.499 -0.765
H -0.672 3.151 0.342
H -0.903 2.906 -1.393
H -0.929 -0.360 -2.751
H -1.321 1.339 -2.541
H -1.718 -1.581 0.223
H -3.427 -1.998 -0.028
H -2.226 -2.412 -1.253
H -3.887 0.729 0.671
H -3.120 2.052 -0.201
H -2.126 0.941 0.765
H 2.941 -1.100 -1.350
H 4.765 -1.462 0.305
H 4.257 -1.414 2.726
H 1.936 -1.014 3.488
H 0.129 -0.651 1.825